Distorted molecules: calculated positions (Å), relaxed positions (Å), forces (kJ/mol/Å, ±0.9) and work on the way back, half of force times distance (kJ/mol); atoms in the order of the SMILES, hydrogens last

# CC(=O)C[C@@](O)(C#N)CCC(=O)O

atom	x (Å)	y (Å)	z (Å)	x0 (Å)	y0 (Å)	z0 (Å)	Fx (kJ/mol/Å)	Fy (kJ/mol/Å)	Fz (kJ/mol/Å)	work (kJ/mol)
C1	2.676	-2.273	1.912	2.680	-2.231	1.907	41.0	434.2	-88.7	9.4
C2	1.700	-2.026	0.745	1.677	-1.985	0.821	150.4	274.4	356.3	17.4
O3	1.258	-2.909	0.114	1.219	-2.889	0.150	-115.0	-205.9	-191.5	-3.3
C4	1.347	-0.531	0.607	1.267	-0.543	0.590	-430.1	-66.3	154.2	16.3
C5	-0.117	-0.346	-0.115	-0.073	-0.391	-0.135	237.4	-448.0	-72.4	16.0
O6	-0.007	-1.087	-1.380	-0.055	-1.031	-1.388	-56.9	201.0	6.3	7.0
C7	-1.186	-0.981	0.655	-1.139	-0.969	0.730	465.4	242.0	-360.0	-1.1
N8	-1.905	-1.329	1.418	-1.961	-1.387	1.427	-467.6	-239.2	449.4	22.1
C9	-0.398	1.020	-0.388	-0.380	1.082	-0.379	16.0	390.9	-60.1	12.0
C10	-1.693	1.333	-1.124	-1.698	1.284	-1.104	-36.9	-433.1	162.7	12.3
C11	-1.923	2.686	-1.353	-1.975	2.738	-1.347	-151.1	667.1	-112.5	20.9
O12	-1.235	3.653	-1.020	-1.263	3.653	-1.025	-87.3	-204.0	-33.5	1.3
O13	-3.132	2.954	-2.084	-3.146	2.919	-1.988	153.9	-210.8	102.8	7.5
H14	3.046	-3.228	1.828	3.036	-3.255	1.864	102.6	-191.6	20.1	2.4
H15	2.250	-2.002	2.882	2.203	-2.051	2.872	-34.4	-47.9	-19.4	2.1
H16	3.487	-1.403	1.818	3.513	-1.533	1.823	-114.4	-204.5	0.8	11.8
H17	1.289	0.013	1.605	1.249	-0.009	1.541	40.0	-85.9	-108.6	3.6
H18	1.973	-0.050	-0.041	2.039	-0.079	-0.030	185.5	118.7	-150.1	3.6
H19	0.201	-1.998	-1.209	0.238	-1.940	-1.222	23.2	-61.3	53.1	-1.7
H20	0.443	1.471	-0.938	0.438	1.489	-0.975	-17.2	-27.2	3.2	-0.3
H21	-0.423	1.589	0.549	-0.388	1.613	0.572	2.9	-17.8	1.0	-0.2
H22	-1.745	0.801	-2.058	-1.698	0.769	-2.064	-2.7	-27.9	-44.4	0.5
H23	-2.515	0.871	-0.485	-2.533	0.873	-0.535	50.7	77.2	-89.1	1.8
H24	-3.293	3.888	-2.152	-3.248	3.872	-2.105	44.9	66.1	20.7	1.0

Sum of the work: 162.7 kJ/mol. Energy above the relaxed shape: 165.2 kJ/mol

# CC(=O)Nc1ccc(-c2ccco2)[nH]1

atom	x (Å)	y (Å)	z (Å)	x0 (Å)	y0 (Å)	z0 (Å)	Fx (kJ/mol/Å)	Fy (kJ/mol/Å)	Fz (kJ/mol/Å)	work (kJ/mol)
C1	-0.917	3.663	-2.462	-0.917	3.663	-2.462	0.7	0.1	0.0	0.0
C2	-0.543	2.383	-1.762	-0.543	2.383	-1.762	-0.1	1.4	-3.7	0.0
O3	0.168	1.541	-2.290	0.168	1.541	-2.290	-1.5	2.8	0.9	0.0
N4	-1.040	2.242	-0.502	-1.040	2.242	-0.502	6.1	-7.0	-4.8	0.0
C5	-0.806	1.159	0.348	-0.806	1.159	0.348	5.1	34.2	-55.7	0.0
C6	-1.255	0.958	1.634	-1.255	0.958	1.634	-46.9	182.9	-124.9	0.0
C7	-0.722	-0.249	1.951	-0.736	-0.297	2.046	-135.6	-309.3	707.7	42.0
C8	0.003	-0.807	1.002	0.003	-0.807	1.002	125.3	-38.4	-239.0	0.0
C9	0.741	-2.036	0.870	0.741	-2.036	0.870	-3.5	-9.0	18.5	0.0
C10	0.963	-3.095	1.698	0.963	-3.095	1.698	-1.2	3.6	-1.1	0.0
C11	1.783	-4.009	0.965	1.783	-4.009	0.965	0.9	1.6	-3.9	0.0
C12	1.998	-3.443	-0.246	1.998	-3.443	-0.246	-2.1	-0.4	5.0	0.0
O13	1.368	-2.235	-0.324	1.368	-2.235	-0.324	-2.0	2.9	0.4	0.0
N14	-0.050	0.097	-0.031	-0.050	0.097	-0.031	19.1	28.2	-78.2	0.0
H15	-1.707	4.213	-1.956	-1.707	4.213	-1.956	0.4	0.2	-0.2	0.0
H16	-1.232	3.422	-3.474	-1.232	3.422	-3.474	-0.2	0.4	0.2	0.0
H17	-0.032	4.293	-2.528	-0.032	4.293	-2.528	-0.4	-0.6	-0.2	0.0
H18	-1.620	2.972	-0.134	-1.620	2.972	-0.134	-1.8	2.8	0.8	0.0
H19	-1.875	1.628	2.204	-1.875	1.628	2.204	4.3	-14.3	7.5	0.0
H20	-0.887	-0.771	3.000	-0.887	-0.771	3.000	35.6	112.4	-227.2	0.0
H21	0.589	-3.206	2.700	0.589	-3.206	2.700	-0.2	0.4	-0.2	0.0
H22	2.160	-4.960	1.298	2.160	-4.960	1.298	0.2	-0.2	-0.2	0.0
H23	2.541	-3.745	-1.121	2.541	-3.745	-1.121	0.3	0.7	-0.7	0.0
H24	0.388	0.033	-0.937	0.388	0.033	-0.937	-2.3	4.5	-1.1	0.0

Sum of the work: 42.0 kJ/mol. Energy above the relaxed shape: 43.3 kJ/mol

# NCNC(=S)NBr

atom	x (Å)	y (Å)	z (Å)	x0 (Å)	y0 (Å)	z0 (Å)	Fx (kJ/mol/Å)	Fy (kJ/mol/Å)	Fz (kJ/mol/Å)	work (kJ/mol)
N1	0.887	-0.798	1.756	0.815	-0.839	1.805	-354.2	155.1	364.9	18.5
C2	1.017	0.357	0.939	1.038	0.303	0.966	295.1	51.2	89.9	2.9
N3	-0.003	0.727	0.040	-0.022	0.613	-0.001	578.0	-716.6	-413.4	43.8
C4	-0.279	-0.075	-1.017	-0.231	-0.118	-1.096	173.5	-147.9	23.9	6.4
S5	0.464	-1.520	-1.547	0.646	-1.454	-1.549	-4.1	100.1	101.2	2.8
N6	-1.111	0.392	-1.930	-1.208	0.319	-1.976	-353.1	-1.7	-297.9	24.0
Br7	-2.682	1.302	-1.426	-2.659	1.330	-1.337	-41.2	94.6	66.9	3.8
H8	-0.050	-0.661	2.316	-0.042	-0.751	2.332	239.1	-64.8	-106.2	3.0
H9	0.852	-1.732	1.431	0.760	-1.674	1.237	19.4	-38.3	-132.9	10.9
H10	1.977	0.203	0.451	1.954	0.143	0.401	-17.1	11.9	-78.2	1.8
H11	1.253	1.293	1.547	1.151	1.193	1.581	-69.8	-130.3	-25.7	9.6
H12	-0.589	1.289	0.345	-0.650	1.376	0.189	-671.7	636.1	286.9	25.8
H13	-1.619	-0.272	-2.587	-1.551	-0.439	-2.549	206.2	50.6	120.7	5.1

Sum of the work: 158.6 kJ/mol. Energy above the relaxed shape: 161.2 kJ/mol

# C=C(C)C(=O)/C=C/[C@@H](O)c1ccc([N+](=O)[O-])cc1

atom	x (Å)	y (Å)	z (Å)	x0 (Å)	y0 (Å)	z0 (Å)	Fx (kJ/mol/Å)	Fy (kJ/mol/Å)	Fz (kJ/mol/Å)	work (kJ/mol)
C1	-3.310	-1.768	2.413	-3.323	-1.742	2.393	-8.9	82.1	-241.1	3.5
C2	-3.543	-1.734	1.056	-3.535	-1.740	1.070	37.5	-40.5	150.6	1.3
C3	-4.559	-2.640	0.407	-4.552	-2.623	0.415	13.6	182.6	-82.4	1.3
C4	-2.754	-0.868	0.095	-2.762	-0.865	0.141	77.2	39.8	587.7	13.3
O5	-2.967	-0.917	-1.036	-2.978	-0.936	-1.058	-105.6	-38.8	-573.2	7.3
C6	-1.735	0.076	0.656	-1.740	0.073	0.679	71.0	65.6	-19.0	-0.5
C7	-0.977	0.826	-0.185	-1.001	0.796	-0.163	-123.2	-128.0	233.2	6.0
C8	0.073	1.749	0.269	0.063	1.757	0.263	-28.6	89.9	29.1	0.4
O9	0.098	1.815	1.700	0.095	1.803	1.679	-152.8	-130.9	-112.8	2.2
C10	1.382	1.351	-0.305	1.403	1.340	-0.310	222.6	-98.4	-10.9	2.9
C11	2.042	2.079	-1.318	2.011	2.084	-1.317	-206.5	52.6	111.8	3.4
C12	3.251	1.714	-1.807	3.238	1.696	-1.842	80.3	-147.5	-8.0	0.9
C13	3.849	0.543	-1.333	3.837	0.556	-1.336	-62.5	5.4	11.3	0.4
N14	5.134	0.155	-1.918	5.139	0.142	-1.876	-48.4	-332.4	386.1	10.1
O15	5.613	0.849	-2.728	5.632	0.833	-2.754	147.2	158.2	-243.4	3.3
O16	5.666	-0.882	-1.396	5.647	-0.868	-1.413	-74.3	168.4	-126.3	3.0
C17	3.255	-0.244	-0.341	3.256	-0.209	-0.333	-12.2	132.7	-27.3	2.2
C18	2.048	0.202	0.201	2.030	0.190	0.174	-12.9	61.5	-108.6	1.2
H19	-2.596	-1.108	2.869	-2.590	-1.110	2.867	15.4	-1.7	13.2	0.0
H20	-3.904	-2.376	3.045	-3.895	-2.394	3.039	-35.7	-53.0	43.6	0.2
H21	-5.068	-3.206	1.126	-5.063	-3.234	1.155	-62.5	-83.1	95.8	2.4
H22	-5.302	-2.025	-0.150	-5.284	-2.025	-0.125	47.3	-40.6	28.1	0.8
H23	-4.077	-3.274	-0.312	-4.076	-3.270	-0.320	16.8	-35.2	-35.3	0.1
H24	-1.609	0.184	1.730	-1.595	0.178	1.742	3.6	-7.6	-29.0	-0.1
H25	-1.169	0.717	-1.204	-1.155	0.686	-1.230	-1.1	-1.7	-156.8	2.1
H26	-0.174	2.734	-0.142	-0.189	2.743	-0.144	-0.6	15.4	6.9	0.1
H27	0.813	2.356	1.918	0.813	2.381	1.940	158.5	120.8	63.0	2.2
H28	1.539	2.968	-1.681	1.528	2.976	-1.692	14.8	-0.7	-12.9	0.0
H29	3.702	2.220	-2.615	3.731	2.259	-2.620	46.0	59.2	-52.0	2.0
H30	3.772	-1.096	0.027	3.761	-1.092	0.026	16.6	-55.0	16.2	-0.2
H31	1.575	-0.370	0.957	1.550	-0.386	0.953	-32.5	-38.7	62.3	0.6

Sum of the work: 72.2 kJ/mol. Energy above the relaxed shape: 70.6 kJ/mol

# CCC[C@@H](C)C(=O)OO

atom	x (Å)	y (Å)	z (Å)	x0 (Å)	y0 (Å)	z0 (Å)	Fx (kJ/mol/Å)	Fy (kJ/mol/Å)	Fz (kJ/mol/Å)	work (kJ/mol)
C1	0.144	0.495	-2.861	0.334	0.545	-2.862	1153.7	-296.8	491.6	101.9
C2	-0.276	0.258	-1.589	-0.355	0.250	-1.538	-504.8	-68.8	543.9	34.1
C3	0.537	-0.438	-0.477	0.583	-0.415	-0.542	384.7	435.1	-812.6	40.3
C4	-0.028	-0.734	0.662	-0.076	-0.739	0.799	-565.8	-201.3	1032.7	84.8
C5	0.926	-1.499	1.713	0.886	-1.458	1.743	-199.4	890.2	86.6	23.5
C6	-0.552	0.577	1.428	-0.520	0.542	1.449	28.6	-431.9	-230.1	5.6
O7	0.184	1.425	1.773	0.180	1.483	1.737	92.1	196.1	90.1	3.9
O8	-1.888	0.557	1.562	-1.843	0.537	1.698	155.9	80.9	31.8	4.9
O9	-2.200	1.760	2.222	-2.241	1.767	2.328	-235.5	157.6	109.3	11.2
H10	0.715	-0.286	-3.254	0.692	-0.372	-3.328	31.5	-172.3	-104.0	10.9
H11	1.133	1.216	-2.681	1.195	1.198	-2.711	-141.0	-120.0	-31.8	-2.8
H12	-0.149	1.022	-3.510	-0.341	1.035	-3.561	-588.2	662.9	-832.6	82.0
H13	-0.681	1.174	-1.155	-0.740	1.180	-1.114	1.0	21.0	17.6	0.4
H14	-1.178	-0.339	-1.699	-1.221	-0.395	-1.707	-58.9	-44.9	42.6	2.4
H15	0.830	-1.318	-0.859	0.968	-1.347	-0.960	151.9	-313.3	-181.1	24.2
H16	1.436	0.161	-0.390	1.444	0.232	-0.355	44.7	15.8	37.8	1.4
H17	-0.938	-1.424	0.567	-0.963	-1.351	0.634	95.2	95.2	-9.6	2.0
H18	0.469	-1.746	2.607	0.411	-1.695	2.693	-127.5	-0.3	174.5	11.2
H19	1.247	-2.294	1.380	1.222	-2.387	1.286	303.7	-767.6	-384.4	50.0
H20	1.801	-0.856	1.931	1.756	-0.832	1.940	-49.8	-16.5	-5.9	0.9
H21	-1.406	2.309	2.414	-1.374	2.222	2.374	28.1	-120.8	-66.4	7.0

Sum of the work: 499.6 kJ/mol. Energy above the relaxed shape: 481.8 kJ/mol